**Reaction enthalpies from bond strengths (calculated, gas phase, 298.15 K, bond dissociation enthalpies in kcal/mol, from a machine-learned potential, ±0.5 kcal/mol)**

Cc1cocc1C(C)(C)C + water, O → CC(C)(C)c1cocc1CO + hydrogen, [H][H]: ΔH 22.5 kcal/mol
  broken: C-H in Cc1cocc1C(C)(C)C 90.2, O-H in water, O 118.6
  formed: C-O in CC(C)(C)c1cocc1CO 82.2, H-H in hydrogen, [H][H] 104.1